# Conformers (calculated, isolated molecules, atoms numbered as in the SMILES, hydrogens last, ±0.1 kcal/mol)

## O=C(Nc1coc(Cl)n1)c1ccccc1

| conformer | shape | relative energy (kcal/mol) |
| --- | --- | --- |
| 1 | O1-C2-N3-C4 -1°; C2-N3-C4-C5 3°; O1-C2-C10-C11 -158° | 0.00 |
| 2 | O1-C2-N3-C4 -153°; C2-N3-C4-C5 -5°; O1-C2-C10-C11 -132° | 6.36 |
| 3 | O1-C2-N3-C4 153°; C2-N3-C4-C5 -2°; O1-C2-C10-C11 133° | 6.37 |

## COC(=O)n1cnc2ccc(N(C)C)cc21

| conformer | shape | relative energy (kcal/mol) |
| --- | --- | --- |
| 1 | C1-O2-C3-O4 0°; O2-C3-N5-C6 0°; C10-C11-N12-C13 -20° | 0.00 |
| 2 | C1-O2-C3-O4 0°; O2-C3-N5-C6 0°; C10-C11-N12-C13 -178° | 0.14 |
| 3 | C1-O2-C3-O4 0°; O2-C3-N5-C6 -180°; C10-C11-N12-C13 21° | 0.80 |
| 4 | C1-O2-C3-O4 0°; O2-C3-N5-C6 -178°; C10-C11-N12-C13 -173° | 0.90 |

## Oc1cc(-c2ccncc2)[nH]n1

| conformer | shape | relative energy (kcal/mol) |
| --- | --- | --- |
| 1 | H13-O1-C2-C3 179°; C3-C4-C5-C6 24° | 0.00 |
| 2 | H13-O1-C2-C3 0°; C3-C4-C5-C6 -155° | 3.23 |